## Computed reaction enthalpies from bond strengths (isolated molecules, 298.15 K, bond dissociation enthalpies in kcal/mol, from a machine-learned potential, ±0.6 kcal/mol)

C=CC1CCCCC1Cc1ccccc1 + N → C=CC1CCCCC1CN + c1ccccc1: ΔH 11.9 kcal/mol
  broken: C-C in C=CC1CCCCC1Cc1ccccc1 102.7, N-H in N 107.2
  formed: C-N in C=CC1CCCCC1CN 85.4, C-H in c1ccccc1 112.6